# Conformers, computed (isolated molecules, atoms numbered as in the SMILES, hydrogens last, ±0.004 eV)

## CC(=O)[C@H]1CN[C@H]2C[C@H]2C[C@@H]1C(N)=O

conformer: shape | energy above the lowest (eV)
1: C1-C2-C4-C5 96°; C10-C11-C12-N13 83°; C11-C12-N13-H29 175° | 0.000
2: C1-C2-C4-C5 62°; C10-C11-C12-N13 100°; C11-C12-N13-H29 173° | 0.014
3: C1-C2-C4-C5 96°; C10-C11-C12-N13 87°; C11-C12-N13-H29 173° | 0.076
4: C1-C2-C4-C5 113°; C10-C11-C12-N13 107°; C11-C12-N13-H29 172° | 0.081

## CC(=O)[C@H]1CN[C@H]2C[C@@H]2C[C@H]1C(N)=O

1: C1-C2-C4-C5 52°; C10-C11-C12-N13 -170°; C11-C12-N13-H29 175°; hydrogen bond N13-H···O3 1.95 Å | 0.000
2: C1-C2-C4-C5 145°; C10-C11-C12-N13 161°; C11-C12-N13-H29 -11°; hydrogen bond N13-H···O3 1.93 Å | 0.063
3: C1-C2-C4-C5 163°; C10-C11-C12-N13 161°; C11-C12-N13-H29 -178°; hydrogen bond N13-H···O3 2.06 Å | 0.081
4: C1-C2-C4-C5 -26°; C10-C11-C12-N13 -127°; C11-C12-N13-H29 -6° | 0.087
5: C1-C2-C4-C5 -14°; C10-C11-C12-N13 -140°; C11-C12-N13-H29 -178° | 0.089

## CC(=O)[C@H]1CN[C@@H]2C[C@H]2C[C@@H]1C(N)=O

1: C1-C2-C4-C5 98°; C10-C11-C12-N13 89°; C11-C12-N13-H29 24° | 0.000
2: C1-C2-C4-C5 39°; C10-C11-C12-N13 147°; C11-C12-N13-H29 -19° | 0.093
3: C1-C2-C4-C5 99°; C10-C11-C12-N13 91°; C11-C12-N13-H29 174° | 0.106
4: C1-C2-C4-C5 38°; C10-C11-C12-N13 143°; C11-C12-N13-H29 -16° | 0.127

## C=CCNC(=O)c1cccc(OC)c1

1: C1-C2-C3-N4 -120°; C2-C3-N4-C5 -153°; C3-N4-C5-O6 5°; N4-C5-C7-C8 -22°; C10-C11-O12-C13 -178° | 0.000
2: C1-C2-C3-N4 6°; C2-C3-N4-C5 -104°; C3-N4-C5-O6 -4°; N4-C5-C7-C8 -24°; C10-C11-O12-C13 -179° | 0.007
3: C1-C2-C3-N4 -121°; C2-C3-N4-C5 -89°; C3-N4-C5-O6 -6°; N4-C5-C7-C8 -158°; C10-C11-O12-C13 0° | 0.027
4: C1-C2-C3-N4 -121°; C2-C3-N4-C5 -87°; C3-N4-C5-O6 -6°; N4-C5-C7-C8 22°; C10-C11-O12-C13 -1° | 0.033
5: C1-C2-C3-N4 -121°; C2-C3-N4-C5 -124°; C3-N4-C5-O6 0°; N4-C5-C7-C8 157°; C10-C11-O12-C13 0° | 0.036